# Calculated deprotonation enthalpies (gas phase, 298.15 K, machine-learned potential, ±0.5 kcal/mol)

## C#CN1CCC(S)CC1=O

| ion formed | atom | deprotonation enthalpy (kcal/mol) |
| --- | --- | --- |
| C#CN1CCC([S-])CC1=O | S | 339.9 |
| C#CN1CCC(S)[CH-]C1=O | C | 355.7 |
| [C-]#CN1CCC(S)CC1=O | C | 371.2 |

## O=C(CC(F)(F)F)NC[N+](=O)[O-]

| ion formed | atom | deprotonation enthalpy (kcal/mol) |
| --- | --- | --- |
| O=C(CC(F)(F)F)[N-]C[N+](=O)[O-] | N | 334.8 |
| O=C(CC(F)(F)F)N[CH-][N+](=O)[O-] | C | 339.9 |
| O=C([CH-]C(F)(F)F)NC[N+](=O)[O-] | C | 343.0 |

## COC(=O)C(N)C(=O)NCS

| ion formed | atom | deprotonation enthalpy (kcal/mol) |
| --- | --- | --- |
| COC(=O)[C-](N)C(=O)NCS | C | 341.4 |
| COC(=O)C(N)C(=O)NC[S-] | S | 344.3 |
| COC(=O)C(N)C(=O)[N-]CS | N | 347.5 |
| COC(=O)C([NH-])C(=O)NCS | N | 368.8 |

## NNC1CCCCCC1

| ion formed | atom | deprotonation enthalpy (kcal/mol) |
| --- | --- | --- |
| N[N-]C1CCCCCC1 | N | 389.7 |
| [NH-]NC1CCCCCC1 | N | 392.6 |

## CCc1cc(S(C)(=O)=O)n[nH]1

| ion formed | atom | deprotonation enthalpy (kcal/mol) |
| --- | --- | --- |
| CCc1cc(S(C)(=O)=O)n[n-]1 | N | 334.6 |
| [CH2-]S(=O)(=O)c1cc(CC)[nH]n1 | C | 368.3 |

## CC(C)c1cc2ccnnc2nc1CNC1CCCCC1

| ion formed | atom | deprotonation enthalpy (kcal/mol) |
| --- | --- | --- |
| CC(C)c1cc2ccnnc2nc1C[N-]C1CCCCC1 | N | 372.5 |

## C#CCOC(=O)OCN(C)C

| ion formed | atom | deprotonation enthalpy (kcal/mol) |
| --- | --- | --- |
| [C-]#CCOC(=O)OCN(C)C | C | 369.2 |

## Nc1cc(O)ccn1

| ion formed | atom | deprotonation enthalpy (kcal/mol) |
| --- | --- | --- |
| Nc1cc([O-])ccn1 | O | 341.8 |
| [NH-]c1cc(O)ccn1 | N | 361.1 |

## C=CCNC(=O)NC(C)C

| ion formed | atom | deprotonation enthalpy (kcal/mol) |
| --- | --- | --- |
| C=CCNC(=O)[N-]C(C)C | N | 357.6 |
| C=CC[N-]C(=O)NC(C)C | N | 358.2 |